Enthalpies of isomers of C10H10F3N3O, calculated (gas phase, 298.15 K, from a machine-learned potential, ±0.03 eV):

isomer: relative enthalpy (eV)
- C#CCc1cc(OC(F)(F)F)c(N)c(NC)n1: 1.438
- N#C[C@](N)(COC(F)(F)F)c1ccc(N)cc1: 0.000